**Bond dissociation enthalpy by substituent, calculated (isolated molecules, 298.15 K, from a machine-learned potential, ±0.02 eV)**

| substituent | molecule | product | bond dissociation enthalpy (eV) |
| --- | --- | --- | --- |
| dimethylamino | CN(C)C(NC(=O)c1ccccc1)C(N)=O | CN(C)C(NC(=O)c1c[c]ccc1)C(N)=O + [H] | 4.889 |
| amino | NC(=O)C(N)NC(=O)c1ccccc1 | NC(=O)C(N)NC(=O)c1c[c]ccc1 + [H] | 4.890 |
| cyclopropyl | NC(=O)C(NC(=O)c1ccccc1)C1CC1 | NC(=O)C(NC(=O)c1c[c]ccc1)C1CC1 + [H] | 4.894 |
| formyl | NC(=O)C(C=O)NC(=O)c1ccccc1 | NC(=O)C(C=O)NC(=O)c1c[c]ccc1 + [H] | 4.895 |
| methylthio | CSC(NC(=O)c1ccccc1)C(N)=O | CSC(NC(=O)c1c[c]ccc1)C(N)=O + [H] | 4.895 |
| ethyl | CCC(NC(=O)c1ccccc1)C(N)=O | CCC(NC(=O)c1c[c]ccc1)C(N)=O + [H] | 4.896 |
| hydroxymethyl | NC(=O)C(CO)NC(=O)c1ccccc1 | NC(=O)C(CO)NC(=O)c1c[c]ccc1 + [H] | 4.897 |
| carbamoyl | NC(=O)C(NC(=O)c1ccccc1)C(N)=O | NC(=O)C(NC(=O)c1c[c]ccc1)C(N)=O + [H] | 4.897 |
| trifluoromethyl | NC(=O)C(NC(=O)c1ccccc1)C(F)(F)F | NC(=O)C(NC(=O)c1c[c]ccc1)C(F)(F)F + [H] | 4.897 |
| methyl | CC(NC(=O)c1ccccc1)C(N)=O | CC(NC(=O)c1c[c]ccc1)C(N)=O + [H] | 4.897 |
| chloro | NC(=O)C(Cl)NC(=O)c1ccccc1 | NC(=O)C(Cl)NC(=O)c1c[c]ccc1 + [H] | 4.898 |
| fluoro | NC(=O)C(F)NC(=O)c1ccccc1 | NC(=O)C(F)NC(=O)c1c[c]ccc1 + [H] | 4.898 |
| methoxycarbonyl | COC(=O)C(NC(=O)c1ccccc1)C(N)=O | COC(=O)C(NC(=O)c1c[c]ccc1)C(N)=O + [H] | 4.898 |
| isopropyl | CC(C)C(NC(=O)c1ccccc1)C(N)=O | CC(C)C(NC(=O)c1c[c]ccc1)C(N)=O + [H] | 4.899 |
| bromo | NC(=O)C(Br)NC(=O)c1ccccc1 | NC(=O)C(Br)NC(=O)c1c[c]ccc1 + [H] | 4.900 |
| hydroxy | NC(=O)C(O)NC(=O)c1ccccc1 | NC(=O)C(O)NC(=O)c1c[c]ccc1 + [H] | 4.900 |
| methylsulfonyl | CS(=O)(=O)C(NC(=O)c1ccccc1)C(N)=O | CS(=O)(=O)C(NC(=O)c1c[c]ccc1)C(N)=O + [H] | 4.901 |
| acetoxy | CC(=O)OC(NC(=O)c1ccccc1)C(N)=O | CC(=O)OC(NC(=O)c1c[c]ccc1)C(N)=O + [H] | 4.901 |
| carboxy | NC(=O)C(NC(=O)c1ccccc1)C(=O)O | NC(=O)C(NC(=O)c1c[c]ccc1)C(=O)O + [H] | 4.902 |
| ethynyl | C#CC(NC(=O)c1ccccc1)C(N)=O | C#CC(NC(=O)c1c[c]ccc1)C(N)=O + [H] | 4.919 |

| substituent | molecule | product | bond dissociation enthalpy (eV) |
| --- | --- | --- | --- |
| vinyl | C=CCNC(=O)NCF | [CH2]C=C + [NH]C(=O)NCF | 3.363 |
| ethynyl | C#CCNC(=O)NCF | C#C[CH2] + [NH]C(=O)NCF | 3.418 |
| phenyl | O=C(NCF)NCc1ccccc1 | [NH]C(=O)NCF + [CH2]c1ccccc1 | 3.471 |
| cyano | N#CCNC(=O)NCF | [CH2]C#N + [NH]C(=O)NCF | 3.529 |
| formyl | O=CCNC(=O)NCF | [CH2]C=O + [NH]C(=O)NCF | 3.734 |
| mercapto | O=C(NCF)NCS | [NH]C(=O)NCF + [CH2]S | 3.784 |
| acetyl | CC(=O)CNC(=O)NCF | [CH2]C(C)=O + [NH]C(=O)NCF | 3.825 |
| carboxy | O=C(O)CNC(=O)NCF | [CH2]C(=O)O + [NH]C(=O)NCF | 3.834 |
| amino | NCNC(=O)NCF | [CH2]N + [NH]C(=O)NCF | 3.843 |
| dimethylamino | CN(C)CNC(=O)NCF | [CH2]N(C)C + [NH]C(=O)NCF | 3.847 |
| acetamido | CC(=O)NCNC(=O)NCF | [CH2]NC(C)=O + [NH]C(=O)NCF | 3.956 |
| chloro | O=C(NCF)NCCl | [NH]C(=O)NCF + [CH2]Cl | 3.971 |
| isopropyl | CC(C)CNC(=O)NCF | [CH2]C(C)C + [NH]C(=O)NCF | 4.028 |
| trifluoromethyl | O=C(NCF)NCC(F)(F)F | [NH]C(=O)NCF + [CH2]C(F)(F)F | 4.046 |
| nitro | O=C(NCF)NC[N+](=O)[O-] | [NH]C(=O)NCF + [CH2][N+](=O)[O-] | 4.054 |
| methoxy | COCNC(=O)NCF | [CH2]OC + [NH]C(=O)NCF | 4.058 |
| benzyl | O=C(NCF)NCCc1ccccc1 | [NH]C(=O)NCF + [CH2]Cc1ccccc1 | 4.099 |
| hydroxymethyl | O=C(NCF)NCCO | [NH]C(=O)NCF + [CH2]CO | 4.101 |
| aminomethyl | NCCNC(=O)NCF | [CH2]CN + [NH]C(=O)NCF | 4.104 |
| hydroxy | O=C(NCO)NCF | [NH]C(=O)NCF + [CH2]O | 4.137 |

| substituent | molecule | product | bond dissociation enthalpy (eV) |
| --- | --- | --- | --- |
| tert-butyl | CC(C)(C)c1cnccc1S | CC(C)(C)c1cnc[c]c1S + [H] | 4.859 |
| vinyl | C=Cc1cnccc1S | C=Cc1cnc[c]c1S + [H] | 4.904 |
| phenyl | Sc1ccncc1-c1ccccc1 | Sc1[c]cncc1-c1ccccc1 + [H] | 4.905 |
| acetoxy | CC(=O)Oc1cnccc1S | CC(=O)Oc1cnc[c]c1S + [H] | 4.910 |
| methylthio | CSc1cnccc1S | CSc1cnc[c]c1S + [H] | 4.914 |
| isopropyl | CC(C)c1cnccc1S | CC(C)c1cnc[c]c1S + [H] | 4.914 |
| H | Sc1ccncc1 | Sc1[c]cncc1 + [H] | 4.916 |
| hydroxy | Oc1cnccc1S | Oc1cnc[c]c1S + [H] | 4.918 |
| benzyl | Sc1ccncc1Cc1ccccc1 | Sc1[c]cncc1Cc1ccccc1 + [H] | 4.919 |
| bromo | Sc1ccncc1Br | Sc1[c]cncc1Br + [H] | 4.921 |
| cyclopropyl | Sc1ccncc1C1CC1 | Sc1[c]cncc1C1CC1 + [H] | 4.922 |
| aminomethyl | NCc1cnccc1S | NCc1cnc[c]c1S + [H] | 4.933 |
| hydroxymethyl | OCc1cnccc1S | OCc1cnc[c]c1S + [H] | 4.937 |
| acetyl | CC(=O)c1cnccc1S | CC(=O)c1cnc[c]c1S + [H] | 4.940 |
| trifluoromethyl | FC(F)(F)c1cnccc1S | FC(F)(F)c1cnc[c]c1S + [H] | 4.942 |
| methoxycarbonyl | COC(=O)c1cnccc1S | COC(=O)c1cnc[c]c1S + [H] | 4.945 |
| carbamoyl | NC(=O)c1cnccc1S | NC(=O)c1cnc[c]c1S + [H] | 4.946 |
| carboxy | O=C(O)c1cnccc1S | O=C(O)c1cnc[c]c1S + [H] | 4.949 |
| methylsulfonyl | CS(=O)(=O)c1cnccc1S | CS(=O)(=O)c1cnc[c]c1S + [H] | 4.951 |
| nitro | O=[N+]([O-])c1cnccc1S | O=[N+]([O-])c1cnc[c]c1S + [H] | 4.954 |